Enthalpies of isomers, calculated (gas phase, 298.15 K)

C5H9NO4S (±0.9 kJ/mol)

| isomer | enthalpy above the lowest of these (kJ/mol) |
| --- | --- |
| CC(=O)O/C(C[S@@](C)=O)=N\O | 0 |
| CC(=O)O/C(C[S@@](C)=O)=N/O | 4 |

C5H7NO7 (±2 kJ/mol)

| isomer | enthalpy above the lowest of these (kJ/mol) |
| --- | --- |
| CC(=O)OCOC(=O)CO[N+](=O)[O-] | 85 |
| COC(=O)COC(=O)CO[N+](=O)[O-] | 109 |
| COC(=O)COC(=O)[C@@H](O)[N+](=O)[O-] | 0 |
| COC(=O)[C@@H](O)C(=O)OC[N+](=O)[O-] | 4 |

C10H16OS (±2 kJ/mol)

| isomer | enthalpy above the lowest of these (kJ/mol) |
| --- | --- |
| CC#C[C@H]1CC[C@@H]([S@@](C)=O)CC1 | 73 |
| C=C[C@@H](S/C=C/CCO)C(=C)C | 68 |
| C=C[C@@H](S/C=C/C=O)C(C)(C)C | 0 |

C9H12Cl2F2OS (±1 kJ/mol)

| isomer | enthalpy above the lowest of these (kJ/mol) |
| --- | --- |
| CS[C@@]12C[C@@H](F)C[C@H](Cl)[C@]1(Cl)O[C@H](F)C2 | 0 |
| CS[C@@]12C[C@H](F)C[C@@H](Cl)[C@@]1(Cl)O[C@H](F)C2 | 30 |
| CS[C@@]12C[C@@H](F)C[C@@H](Cl)[C@]1(Cl)O[C@H](F)C2 | 14 |
| CS[C@@]12C[C@@H](F)C[C@@H](Cl)[C@@]1(Cl)O[C@@H](F)C2 | 43 |

C6H7F3O3 (±0.9 kJ/mol)

| isomer | enthalpy above the lowest of these (kJ/mol) |
| --- | --- |
| CC(=O)[C@@H](O)/C=C\OC(F)(F)F | 0 |
| CC(=O)[C@@H](O)/C=C/OC(F)(F)F | 1 |

C9H14O2 (±2 kJ/mol)

| isomer | enthalpy above the lowest of these (kJ/mol) |
| --- | --- |
| C#CCCOCOCCC=C | 6 |
| CC#CCOCOCC1CC1 | 25 |
| C=CCCOCOCC#CC | 0 |

C9H9ClOS (±0.9 kJ/mol)

| isomer | enthalpy above the lowest of these (kJ/mol) |
| --- | --- |
| SCO/C=C/c1ccc(Cl)cc1 | 3 |
| SCO/C=C\c1ccc(Cl)cc1 | 0 |

C15H15NO (±3 kJ/mol)

| isomer | enthalpy above the lowest of these (kJ/mol) |
| --- | --- |
| N#Cc1ccc([C@@H]2CCC=C[C@H]2[C@H]2CO2)cc1 | 251 |
| c1ccc(Oc2ncccc2C2CCC2)cc1 | 189 |
| COc1ccc(/C=C/C=C/C=C/CC#N)cc1 | 272 |
| Nc1ccc(C(=O)CCc2ccccc2)cc1 | 63 |
| Cc1cccc(C(=O)NCc2ccccc2)c1 | 34 |
| CCc1cc(C(N)=O)cc(-c2ccccc2)c1 | 0 |
| Cc1ccc(C/C(O)=C/c2ccncc2)cc1 | 123 |
| C#Cc1cccc2ncc(C(C)C)c(CO)c12 | 255 |
| C(=C\OCc1ccncc1)/Cc1ccccc1 | 200 |
| N#Cc1ccc([C@@H]2CC[C@H](C3CC3)C2=O)cc1 | 189 |
| C=C(C)[C@@H]1CC[C@H](c2ccc(C#N)cc2)C1=O | 149 |
| N=C(Cc1ccccc1)OCc1ccccc1 | 112 |